## Enthalpies of homolysis of CC(=O)Oc1ccc(C(C)=O)nc1 (computed, gas phase, 298.15 K, ±2 kJ/mol)

bond: radicals formed; enthalpy of homolysis (kJ/mol)
C-H: CC(=O)Oc1c[c]c(C(C)=O)nc1 + [H]; 481
C-H: CC(=O)Oc1[c]cc(C(C)=O)nc1 + [H]; 473
C-H: CC(=O)Oc1[c]nc(C(C)=O)cc1 + [H]; 454
C-O: CC([O])=O + CC(=O)c1cc[c]cn1; 419
C-H: [CH2]C(=O)Oc1ccc(C(C)=O)nc1 + [H]; 412
C-H: [CH2]C(=O)c1ccc(OC(C)=O)cn1 + [H]; 401
C-C: CC(=O)Oc1cc[c]nc1 + C[C]=O; 397
C-C: [CH3] + CC(=O)c1ccc(O[C]=O)cn1; 395
C-C: CC(=O)Oc1ccc([C]=O)nc1 + [CH3]; 371
C-O: C[C]=O + CC(=O)c1ccc([O])cn1; 322